Bond lengths and angles, computed (isolated molecules, atoms numbered as in the SMILES, hydrogens last)

C#CC[C@@H]1CN1C(=O)OC:

| bond | length (Å) |
| --- | --- |
| C1#C2 | 1.205 |
| C2-C3 | 1.462 |
| C3-C4 | 1.507 |
| C4-C5 | 1.487 |
| C5-N6 | 1.454 |
| N6-C7 | 1.391 |
| C7=O8 | 1.204 |
| C7-O9 | 1.341 |
| O9-C10 | 1.431 |
| N6-C4 | 1.455 |

| angle | value (degrees) |
| --- | --- |
| C1-C2-C3 | 178.4 |
| C2-C3-C4 | 111.5 |
| C3-C4-C5 | 121.5 |
| C3-C4-N6 | 115.9 |
| C5-C4-N6 | 59.2 |
| C4-C5-N6 | 59.3 |
| C5-N6-C7 | 118.0 |
| C5-N6-C4 | 61.5 |
| C7-N6-C4 | 119.4 |
| N6-C7-O8 | 125.3 |
| N6-C7-O9 | 110.0 |
| O8-C7-O9 | 124.6 |
| C7-O9-C10 | 113.9 |

C#CC[C@@H]1C[N@@]1C(C)(C)C:

| bond | length (Å) |
| --- | --- |
| C1#C2 | 1.205 |
| C2-C3 | 1.462 |
| C3-C4 | 1.509 |
| C4-C5 | 1.485 |
| C5-N6 | 1.458 |
| N6-C7 | 1.475 |
| C7-C8 | 1.523 |
| C7-C9 | 1.523 |
| C7-C10 | 1.529 |
| N6-C4 | 1.448 |

| angle | value (degrees) |
| --- | --- |
| C1-C2-C3 | 178.3 |
| C2-C3-C4 | 111.8 |
| C3-C4-C5 | 121.3 |
| C3-C4-N6 | 116.2 |
| C5-C4-N6 | 59.6 |
| C4-C5-N6 | 58.9 |
| C5-N6-C7 | 120.2 |
| C5-N6-C4 | 61.5 |
| C7-N6-C4 | 120.6 |
| N6-C7-C8 | 106.0 |
| N6-C7-C9 | 105.8 |
| N6-C7-C10 | 115.7 |
| C8-C7-C9 | 110.5 |
| C8-C7-C10 | 109.4 |

C#CC[C@@H]1C[N@]1C(C)(C)C:

| bond | length (Å) |
| --- | --- |
| C1#C2 | 1.206 |
| C2-C3 | 1.462 |
| C3-C4 | 1.517 |
| C4-C5 | 1.490 |
| C5-N6 | 1.449 |
| N6-C7 | 1.472 |
| C7-C8 | 1.531 |
| C7-C9 | 1.526 |
| C7-C10 | 1.524 |
| N6-C4 | 1.452 |

| angle | value (degrees) |
| --- | --- |
| C1-C2-C3 | 179.6 |
| C2-C3-C4 | 113.5 |
| C3-C4-C5 | 119.0 |
| C3-C4-N6 | 126.8 |
| C5-C4-N6 | 59.0 |
| C4-C5-N6 | 59.2 |
| C5-N6-C7 | 122.7 |
| C5-N6-C4 | 61.8 |
| C7-N6-C4 | 128.4 |
| N6-C7-C8 | 117.4 |
| N6-C7-C9 | 104.9 |
| N6-C7-C10 | 106.3 |
| C8-C7-C9 | 108.8 |
| C8-C7-C10 | 109.3 |

C#CC[C@@H]1C[N@]1C(F)F:

| bond | length (Å) |
| --- | --- |
| C1#C2 | 1.205 |
| C2-C3 | 1.463 |
| C3-C4 | 1.513 |
| C4-C5 | 1.485 |
| C5-N6 | 1.461 |
| N6-C7 | 1.409 |
| C7-F8 | 1.374 |
| C7-F9 | 1.350 |
| N6-C4 | 1.459 |

| angle | value (degrees) |
| --- | --- |
| C1-C2-C3 | 178.0 |
| C2-C3-C4 | 111.7 |
| C3-C4-C5 | 120.7 |
| C3-C4-N6 | 122.6 |
| C5-C4-N6 | 59.5 |
| C4-C5-N6 | 59.4 |
| C5-N6-C7 | 119.8 |
| C5-N6-C4 | 61.1 |
| C7-N6-C4 | 121.2 |
| N6-C7-F8 | 114.5 |
| N6-C7-F9 | 108.5 |
| F8-C7-F9 | 105.1 |